A distorted molecule: calculated positions (Å), relaxed positions (Å), forces (eV/Å, ±0.009) and work on the way back, half of force times distance (eV); atoms in the order of the SMILES, hydrogens last

## NC/C=C\[C@H]1C[C@H]1CF

Positions:
N1 1.522 -1.987 -1.326
C2 1.752 -1.142 -0.175
C3 1.708 0.179 -0.735
C4 0.708 1.221 -0.275
C5 -0.010 1.053 1.096
C6 -1.266 1.850 1.314
C7 -1.397 0.360 0.919
C8 -2.045 -0.100 -0.275
F9 -1.490 -1.230 -0.600
H10 1.874 -3.006 -1.121
H11 0.430 -2.041 -1.560
H12 2.771 -1.313 0.208
H13 1.168 -1.397 0.606
H14 2.015 0.416 -1.692
H15 0.778 2.169 -0.536
H16 0.455 0.657 2.019
H17 -1.689 2.459 0.530
H18 -1.438 2.149 2.209
H19 -1.596 -0.377 1.800
H20 -3.072 -0.149 -0.291
H21 -1.650 0.549 -1.195

Relaxed positions:
N1 1.533 -2.074 -1.419
C2 1.766 -1.153 -0.306
C3 1.577 0.254 -0.778
C4 0.792 1.167 -0.201
C5 -0.008 0.942 1.036
C6 -1.240 1.765 1.273
C7 -1.376 0.299 0.966
C8 -1.943 -0.098 -0.352
F9 -1.476 -1.365 -0.713
H10 1.793 -3.013 -1.152
H11 0.542 -2.095 -1.625
H12 2.801 -1.280 0.017
H13 1.125 -1.343 0.559
H14 2.121 0.517 -1.678
H15 0.735 2.154 -0.646
H16 0.558 0.684 1.921
H17 -1.514 2.458 0.488
H18 -1.466 2.100 2.273
H19 -1.647 -0.347 1.789
H20 -3.031 -0.165 -0.317
H21 -1.643 0.593 -1.136

Forces:
N1 -1.733 -3.866 -0.916
C2 2.860 -0.678 -2.265
C3 -6.104 6.101 3.183
C4 3.818 -7.693 3.024
C5 -0.858 -0.976 -2.586
C6 0.747 -3.004 -5.608
C7 0.182 0.250 5.491
C8 3.067 4.599 -3.498
F9 1.025 -4.821 -0.807
H10 -1.231 2.468 -0.573
H11 3.240 0.056 0.928
H12 0.044 -0.166 -0.356
H13 -2.419 0.022 2.642
H14 1.463 -0.094 -1.721
H15 0.195 4.106 -2.117
H16 0.129 0.577 -0.932
H17 0.557 0.395 -0.133
H18 -1.388 1.688 5.612
H19 0.200 1.431 -1.465
H20 -2.367 -0.156 0.297
H21 -1.427 -0.240 1.800

Work:
N1 0.201
C2 0.172
C3 0.560
C4 0.480
C5 0.131
C6 0.252
C7 0.123
C8 0.296
F9 0.378
H10 0.050
H11 0.150
H12 0.032
H13 -0.009
H14 0.061
H15 0.081
H16 0.060
H17 0.051
H18 0.158
H19 0.024
H20 -0.051
H21 0.043

Sum of the work: 3.244 eV. Energy above the relaxed shape: 3.369 eV